# Calculated conformers (gas phase, atoms numbered as in the SMILES, hydrogens last, ±0.4 kJ/mol)

## CCC/N=C(/CC(F)(F)F)OC

| conformer | shape | relative energy (kJ/mol) |
| --- | --- | --- |
| 1 | C1-C2-C3-N4 64°; C2-C3-N4-C5 -174°; N4-C5-C6-C7 -91°; C5-C6-C7-F8 63°; N4-C5-O11-C12 -169° | 0.00 |
| 2 | C1-C2-C3-N4 -64°; C2-C3-N4-C5 175°; N4-C5-C6-C7 -95°; C5-C6-C7-F8 -61°; N4-C5-O11-C12 -162° | 0.04 |
| 3 | C1-C2-C3-N4 -180°; C2-C3-N4-C5 -177°; N4-C5-C6-C7 -91°; C5-C6-C7-F8 -177°; N4-C5-O11-C12 -170° | 1.23 |
| 4 | C1-C2-C3-N4 -59°; C2-C3-N4-C5 -85°; N4-C5-C6-C7 -95°; C5-C6-C7-F8 60°; N4-C5-O11-C12 -159° | 1.23 |
| 5 | C1-C2-C3-N4 176°; C2-C3-N4-C5 89°; N4-C5-C6-C7 -95°; C5-C6-C7-F8 -178°; N4-C5-O11-C12 -162° | 2.20 |

## CCC/N=C(/CC)OC

| conformer | shape | relative energy (kJ/mol) |
| --- | --- | --- |
| 1 | C1-C2-C3-N4 64°; C2-C3-N4-C5 -178°; N4-C5-C6-C7 -1°; N4-C5-O8-C9 180° | 0.00 |
| 2 | C1-C2-C3-N4 180°; C2-C3-N4-C5 178°; N4-C5-C6-C7 -1°; N4-C5-O8-C9 -179° | 1.05 |
| 3 | C1-C2-C3-N4 66°; C2-C3-N4-C5 -110°; N4-C5-C6-C7 -1°; N4-C5-O8-C9 -177° | 2.02 |
| 4 | C1-C2-C3-N4 -177°; C2-C3-N4-C5 -88°; N4-C5-C6-C7 -2°; N4-C5-O8-C9 -177° | 2.17 |
| 5 | C1-C2-C3-N4 -61°; C2-C3-N4-C5 -88°; N4-C5-C6-C7 -1°; N4-C5-O8-C9 -177° | 3.31 |

## CCC/N=C(/CC1CC1)OC

| conformer | shape | relative energy (kJ/mol) |
| --- | --- | --- |
| 1 | C1-C2-C3-N4 64°; C2-C3-N4-C5 -173°; N4-C5-C6-C7 -93°; C5-C6-C7-C8 54°; N4-C5-O10-C11 -176° | 0.00 |
| 2 | C1-C2-C3-N4 63°; C2-C3-N4-C5 -177°; N4-C5-C6-C7 -5°; C5-C6-C7-C8 -88°; N4-C5-O10-C11 179° | 1.03 |

## CCC/N=C(\CC1CC1)OC

| conformer | shape | relative energy (kJ/mol) |
| --- | --- | --- |
| 1 | C1-C2-C3-N4 66°; C2-C3-N4-C5 -132°; N4-C5-C6-C7 84°; C5-C6-C7-C8 149°; N4-C5-O10-C11 -2° | 0.00 |
| 2 | C1-C2-C3-N4 65°; C2-C3-N4-C5 -133°; N4-C5-C6-C7 -78°; C5-C6-C7-C8 -80°; N4-C5-O10-C11 1° | 0.37 |
| 3 | C1-C2-C3-N4 65°; C2-C3-N4-C5 -163°; N4-C5-C6-C7 92°; C5-C6-C7-C8 44°; N4-C5-O10-C11 -1° | 1.61 |
| 4 | C1-C2-C3-N4 60°; C2-C3-N4-C5 99°; N4-C5-C6-C7 89°; C5-C6-C7-C8 151°; N4-C5-O10-C11 -2° | 2.79 |
| 5 | C1-C2-C3-N4 180°; C2-C3-N4-C5 -178°; N4-C5-C6-C7 113°; C5-C6-C7-C8 -82°; N4-C5-O10-C11 -1° | 3.16 |

## CCC/N=C(/CCC(C)=O)OC

| conformer | shape | relative energy (kJ/mol) |
| --- | --- | --- |
| 1 | C1-C2-C3-N4 67°; C2-C3-N4-C5 -156°; N4-C5-C6-C7 -1°; C5-C6-C7-C8 -66°; C6-C7-C8-C9 147° | 0.00 |
| 2 | C1-C2-C3-N4 -58°; C2-C3-N4-C5 -86°; N4-C5-C6-C7 -3°; C5-C6-C7-C8 -66°; C6-C7-C8-C9 146° | 1.80 |
| 3 | C1-C2-C3-N4 -176°; C2-C3-N4-C5 -85°; N4-C5-C6-C7 4°; C5-C6-C7-C8 67°; C6-C7-C8-C9 -146° | 3.67 |
| 4 | C1-C2-C3-N4 -60°; C2-C3-N4-C5 -86°; N4-C5-C6-C7 4°; C5-C6-C7-C8 66°; C6-C7-C8-C9 -146° | 4.62 |
| 5 | C1-C2-C3-N4 -61°; C2-C3-N4-C5 -87°; N4-C5-C6-C7 -2°; C5-C6-C7-C8 179°; C6-C7-C8-C9 179° | 10.49 |

## CCC/N=C(\CCC(C)=O)OC

| conformer | shape | relative energy (kJ/mol) |
| --- | --- | --- |
| 1 | C1-C2-C3-N4 177°; C2-C3-N4-C5 93°; N4-C5-C6-C7 -153°; C5-C6-C7-C8 61°; C6-C7-C8-C9 -161° | 0.00 |
| 2 | C1-C2-C3-N4 -61°; C2-C3-N4-C5 -93°; N4-C5-C6-C7 153°; C5-C6-C7-C8 -60°; C6-C7-C8-C9 160° | 0.93 |
| 3 | C1-C2-C3-N4 -176°; C2-C3-N4-C5 -96°; N4-C5-C6-C7 -94°; C5-C6-C7-C8 179°; C6-C7-C8-C9 177° | 2.59 |
| 4 | C1-C2-C3-N4 63°; C2-C3-N4-C5 172°; N4-C5-C6-C7 -98°; C5-C6-C7-C8 180°; C6-C7-C8-C9 -180° | 3.33 |
| 5 | C1-C2-C3-N4 -180°; C2-C3-N4-C5 -173°; N4-C5-C6-C7 97°; C5-C6-C7-C8 -179°; C6-C7-C8-C9 -177° | 3.91 |